Distorted molecules: computed forces (eV/Å, ±0.009) and positions (Å); atoms in the order of the SMILES, hydrogens last

## C#CCC[C@@H](Cl)P(C)C

Energy above the relaxed shape: 2.57 eV

atom,Fx (eV/Å),Fy (eV/Å),Fz (eV/Å),x (Å),y (Å),z (Å)
C1,1.01,-1.14,2.10,-2.03,0.06,-3.39
C2,-1.32,2.45,-4.38,-1.93,-0.55,-2.30
C3,2.19,1.18,-0.66,-2.08,-1.27,-1.05
C4,-1.17,-7.80,-0.64,-0.66,-1.12,-0.38
C5,1.70,6.83,0.41,-0.13,0.12,-0.08
Cl6,0.37,-1.02,-0.76,-1.23,1.16,1.15
P7,0.59,-0.93,0.57,1.64,0.22,0.40
C8,-4.24,-0.82,-1.99,1.97,2.03,0.84
C9,-0.02,2.59,1.67,1.54,-0.60,2.08
H10,-0.39,-0.73,1.32,-1.84,0.59,-4.34
H11,-0.66,-0.35,0.30,-2.79,-0.75,-0.43
H12,-0.28,-0.09,0.84,-2.26,-2.30,-1.35
H13,-1.60,1.74,2.01,0.09,-1.75,-1.13
H14,0.71,1.17,-1.42,-0.78,-1.78,0.58
H15,-0.87,-1.28,0.40,-0.05,0.91,-0.90
H16,0.18,-1.12,2.59,1.89,2.64,-0.18
H17,1.65,0.51,0.84,2.94,1.96,1.21
H18,1.81,0.66,-1.17,1.11,2.19,1.60
H19,0.14,1.50,0.39,1.28,-1.69,2.00
H20,1.62,-2.67,-1.78,0.81,0.17,2.78
H21,-1.42,-0.68,-0.64,2.58,-0.43,2.56

## CC(=O)C/C=C\[C@@H](C=O)OC(C)=O

Energy above the relaxed shape: 1.87 eV

atom,Fx (eV/Å),Fy (eV/Å),Fz (eV/Å),x (Å),y (Å),z (Å)
C1,2.37,-0.94,2.53,-1.77,-1.10,-3.23
C2,-1.89,-2.37,-1.16,-0.99,-0.15,-2.23
O3,1.71,1.27,0.19,0.05,0.28,-2.62
C4,-2.33,3.37,-4.44,-1.61,0.01,-0.84
C5,2.37,1.29,2.23,-1.26,1.28,-0.22
C6,-1.23,-0.61,-1.30,-0.04,1.57,0.38
C7,-4.05,0.30,1.07,1.18,0.57,0.34
C8,6.76,1.89,-2.22,2.25,1.23,-0.29
O9,-4.58,-0.51,-1.65,3.42,1.41,0.21
O10,1.63,1.29,-0.61,1.48,0.25,1.68
C11,-4.33,-5.10,2.95,0.82,-0.69,2.20
C12,3.33,2.09,-2.21,1.16,-1.00,3.70
O13,2.59,2.43,-0.19,-0.11,-1.41,1.72
H14,0.05,0.84,-0.49,-2.00,-2.06,-2.70
H15,0.00,-0.10,-0.31,-1.08,-1.28,-4.04
H16,-2.11,0.94,-0.77,-2.63,-0.63,-3.54
H17,1.13,-3.81,2.66,-1.30,-0.77,-0.32
H18,0.99,-0.03,1.01,-2.71,-0.05,-1.12
H19,-0.20,0.13,-0.10,-2.00,2.05,-0.14
H20,0.05,-1.01,-0.44,0.11,2.57,0.86
H21,0.19,0.20,-0.02,0.86,-0.33,-0.20
H22,0.20,-0.46,2.42,2.06,1.52,-1.44
H23,-0.28,-0.43,0.17,1.03,-0.07,4.26
H24,-0.64,-0.62,0.31,0.66,-1.86,4.05
H25,-1.74,-0.04,0.35,2.31,-1.15,3.68

## CCCC(=O)C[C@@H](O)S

Energy above the relaxed shape: 4.31 eV

atom,Fx (eV/Å),Fy (eV/Å),Fz (eV/Å),x (Å),y (Å),z (Å)
C1,5.81,-1.42,-5.42,2.82,-1.60,-0.69
C2,-6.37,-8.59,1.11,2.08,-0.63,0.05
C3,4.55,3.98,2.33,0.52,-0.78,-0.61
C4,-5.41,0.47,-1.75,-0.26,0.09,0.32
O5,1.76,-0.33,0.11,-0.01,0.82,1.25
C6,1.61,3.79,1.49,-1.82,0.06,-0.11
C7,2.70,-4.80,4.49,-2.66,1.36,0.36
O8,4.85,0.86,-1.17,-2.78,1.34,1.90
S9,2.27,4.00,-1.18,-2.24,2.76,-0.36
H10,-0.92,1.10,0.80,2.56,-2.67,-0.88
H11,-0.29,-0.85,3.69,2.96,-1.23,-1.99
H12,-2.13,0.84,-0.46,3.96,-1.77,-0.38
H13,0.40,1.16,-1.47,1.90,-1.13,1.10
H14,2.06,5.72,0.36,2.43,0.25,0.23
H15,-0.35,-1.31,-0.22,0.19,-1.77,-0.56
H16,-0.56,-0.50,0.49,0.59,-0.32,-1.62
H17,-1.15,-2.43,1.07,-2.28,-0.74,0.32
H18,0.04,-0.44,-1.88,-1.92,0.07,-1.14
H19,-3.95,-0.56,-1.87,-3.62,1.11,0.31
H20,-3.42,-0.47,0.06,-1.74,1.46,2.09
H21,-1.51,-0.21,-0.59,-0.91,2.85,0.11

## Cc1ccc(C/N=C/[SiH3])cc1

Energy above the relaxed shape: 8.95 eV

atom,Fx (eV/Å),Fy (eV/Å),Fz (eV/Å),x (Å),y (Å),z (Å)
C1,-10.26,-7.05,-0.67,-3.40,2.18,0.32
C2,5.13,0.89,1.14,-2.56,1.04,0.34
C3,-0.62,-11.17,-7.40,-1.44,1.32,1.21
C4,0.10,5.28,3.71,-0.32,0.41,1.20
C5,0.66,-3.78,-0.43,-0.31,-0.60,0.38
C6,-1.24,3.87,-8.08,0.86,-1.64,0.55
N7,3.29,-0.40,-4.43,2.12,-0.93,0.35
C8,-6.10,-3.40,2.19,2.95,-1.22,-0.72
Si9,3.16,-3.30,8.80,4.41,-0.27,-1.25
C10,7.90,-11.12,-3.33,-1.50,-0.78,-0.36
C11,-10.27,6.99,-0.33,-2.47,-0.06,-0.61
H12,2.68,2.20,0.52,-4.37,1.78,-0.42
H13,1.76,5.13,-0.52,-3.12,3.11,0.35
H14,2.02,0.70,-0.26,-4.26,2.02,1.12
H15,0.19,8.57,5.78,-1.38,2.08,1.71
H16,-1.09,-0.66,-1.23,0.53,0.67,1.92
H17,0.10,-2.74,8.63,0.94,-1.99,1.40
H18,0.31,-0.35,-1.25,0.65,-2.51,-0.04
H19,1.29,3.33,1.68,2.54,-2.37,-1.42
H20,-0.33,0.07,-1.11,4.69,0.62,-0.04
H21,-1.29,0.96,-0.73,5.65,-1.27,-1.04
H22,-0.59,2.76,-6.73,4.31,0.17,-2.41
H23,-0.26,3.51,2.25,-1.41,-1.99,-1.14
H24,3.45,-0.29,1.83,-3.51,-0.15,-1.32